# Bond lengths and angles of CN(c1cn[nH]c1)[C@H](O)CSC1C[C@H]2CCC[C@@H]2C1, computed (isolated molecules, atoms numbered as in the SMILES, hydrogens last)

| bond | length (Å) |
| --- | --- |
| C1-N2 | 1.461 |
| N2-C3 | 1.419 |
| C3:C4 | 1.410 |
| C4:N5 | 1.328 |
| N5:N6 | 1.344 |
| N6:C7 | 1.351 |
| N2-C8 | 1.435 |
| C8-O9 | 1.425 |
| C8-C10 | 1.523 |
| C10-S11 | 1.803 |
| S11-C12 | 1.815 |
| C12-C13 | 1.558 |
| C13-C14 | 1.520 |
| C14-C15 | 1.519 |
| C15-C16 | 1.558 |
| C16-C17 | 1.558 |
| C17-C18 | 1.518 |
| C18-C19 | 1.518 |
| C7:C3 | 1.383 |
| C19-C12 | 1.560 |
| C18-C14 | 1.519 |

| angle | value (degrees) |
| --- | --- |
| C1-N2-C3 | 112.6 |
| C1-N2-C8 | 112.7 |
| C3-N2-C8 | 115.5 |
| N2-C3-C4 | 125.7 |
| N2-C3-C7 | 129.7 |
| C4-C3-C7 | 104.6 |
| C3-C4-N5 | 111.9 |
| C4-N5-N6 | 104.1 |
| N5-N6-C7 | 113.6 |
| N6-C7-C3 | 105.8 |
| N2-C8-O9 | 110.9 |
| N2-C8-C10 | 110.7 |
| O9-C8-C10 | 111.0 |
| C8-C10-S11 | 113.1 |